Molecules relaxed and distorted: calculated positions (bohr); atoms in the order of the SMILES, hydrogens last

## O=C(O)c1ccc(CCO)s1

0.0152 hartree higher:
19
positions
O -3.927 -6.332 -0.200
C -4.526 -4.136 -0.267
O -6.903 -3.361 -0.768
C -2.808 -2.016 0.172
C -3.320 0.524 0.137
C -1.154 1.791 0.675
C 0.960 0.552 1.135
C 3.588 1.462 1.628
C 5.126 1.645 -0.807
O 4.078 3.393 -2.532
S 0.302 -2.612 0.877
H -7.876 -4.882 -1.025
H -5.175 1.270 -0.258
H -1.132 4.034 0.770
H 4.556 0.201 2.942
H 3.494 3.329 2.494
H 7.016 2.330 -0.381
H 5.296 -0.230 -1.664
H 2.399 2.833 -2.939

Relaxed:
19
positions
O -3.927 -6.332 -0.200
C -4.526 -4.136 -0.267
O -6.903 -3.361 -0.768
C -2.808 -2.016 0.172
C -3.320 0.524 0.137
C -1.152 1.994 0.684
C 0.960 0.552 1.135
C 3.588 1.462 1.628
C 5.126 1.645 -0.807
O 4.078 3.393 -2.532
S 0.302 -2.612 0.877
H -7.876 -4.882 -1.025
H -5.175 1.270 -0.258
H -1.132 4.034 0.770
H 4.556 0.201 2.942
H 3.494 3.329 2.494
H 7.016 2.330 -0.381
H 5.296 -0.230 -1.664
H 2.399 2.833 -2.939

## CC(=O)O[C@H](C=O)CS

0.0051 hartree higher:
17
positions
C -0.664 4.149 -2.960
C -1.518 2.160 -1.206
O -3.640 1.924 -0.381
O 0.382 0.604 -0.535
C -0.342 -1.520 1.056
C -0.959 -0.448 3.746
O -1.555 -1.868 5.415
C 1.804 -3.341 1.148
S 2.553 -4.806 -1.773
H -2.221 5.394 -3.463
H 0.825 5.260 -2.007
H 0.124 3.267 -4.669
H -1.989 -2.358 0.295
H -0.751 1.587 4.001
H 3.521 -2.368 1.929
H 1.336 -4.770 2.561
H 3.064 -2.681 -3.082

Relaxed:
17
positions
C -0.647 4.163 -2.950
C -1.537 2.155 -1.168
O -3.644 1.923 -0.349
O 0.370 0.569 -0.539
C -0.353 -1.475 1.078
C -0.941 -0.492 3.713
O -1.539 -1.888 5.407
C 1.840 -3.310 1.170
S 2.468 -4.837 -1.819
H -2.228 5.355 -3.476
H 0.815 5.287 -2.042
H 0.177 3.292 -4.620
H -2.039 -2.389 0.332
H -0.732 1.562 3.993
H 3.536 -2.369 1.854
H 1.362 -4.810 2.493
H 3.086 -2.733 -3.072

## CC(=O)NC[C@H](CC=O)P(C)C

Relaxed:
28
positions
C -1.966 4.641 4.694
C -0.359 3.938 2.447
O -0.334 5.207 0.520
N 1.054 1.814 2.708
C 2.878 1.025 0.812
C 1.806 -0.839 -1.125
C -0.169 0.401 -2.808
C 0.900 2.461 -4.463
O 3.123 2.691 -4.937
P 0.804 -3.807 0.471
C 0.702 -5.942 -2.261
C -2.615 -3.368 0.922
H -2.034 3.172 6.131
H -1.203 6.360 5.526
H -3.870 5.050 4.040
H 0.996 0.882 4.360
H 4.461 0.151 1.791
H 3.550 2.715 -0.146
H 3.403 -1.407 -2.313
H -1.032 -0.973 -4.095
H -1.709 1.213 -1.707
H -0.499 3.759 -5.297
H -0.112 -7.739 -1.670
H 2.614 -6.302 -2.932
H -0.428 -5.192 -3.815
H -3.607 -2.936 -0.831
H -2.967 -1.862 2.280
H -3.383 -5.117 1.697

0.0132 hartree higher:
28
positions
C -1.975 4.629 4.668
C -0.396 3.979 2.475
O -0.339 5.292 0.500
N 1.088 1.801 2.663
C 2.863 1.022 0.742
C 1.811 -0.828 -1.137
C -0.133 0.390 -2.776
C 0.938 2.514 -4.478
O 3.157 2.720 -4.910
P 0.830 -3.850 0.484
C 0.669 -5.965 -2.222
C -2.540 -3.387 0.869
H -2.010 3.187 6.128
H -1.200 6.395 5.577
H -3.876 4.999 4.005
H 0.990 0.863 4.396
H 4.515 0.156 1.759
H 3.527 2.725 -0.142
H 3.404 -1.404 -2.345
H -0.986 -0.988 -4.156
H -1.732 1.228 -1.676
H -0.497 3.782 -5.301
H -0.097 -7.827 -1.640
H 2.606 -6.314 -2.955
H -0.425 -5.175 -3.739
H -3.637 -2.937 -0.805
H -2.930 -1.877 2.314
H -3.393 -5.108 1.712

## O=C(CC(F)F)NCBr

Relaxed:
15
positions
O 0.173 1.671 2.456
C 0.242 0.543 0.464
C -1.800 0.852 -1.512
C -4.367 0.661 -0.295
F -6.177 1.210 -2.028
F -4.769 -1.755 0.478
N 2.141 -1.103 -0.144
C 4.295 -1.336 1.421
Br 7.018 1.017 0.476
H -1.684 -0.545 -3.018
H -1.609 2.732 -2.332
H -4.595 1.903 1.325
H 2.217 -1.799 -1.908
H 5.126 -3.198 1.277
H 3.793 -0.852 3.343

0.0545 hartree higher:
15
positions
O 0.173 1.671 2.456
C 0.242 0.543 0.464
C -1.800 0.852 -1.512
C -4.367 0.661 -0.295
F -6.721 1.375 -2.548
F -4.769 -1.755 0.478
N 2.141 -1.103 -0.144
C 4.295 -1.336 1.421
Br 7.018 1.017 0.476
H -1.684 -0.545 -3.018
H -1.609 2.732 -2.332
H -4.595 1.903 1.325
H 2.217 -1.799 -1.908
H 5.126 -3.198 1.277
H 3.793 -0.852 3.343

## CC[C@H]1CC[C@H](C(=O)OC)C1

0.0358 hartree higher:
27
positions
C -2.098 -4.050 -4.910
C -1.940 -4.504 -2.137
C -1.341 -2.221 -0.495
C -1.041 -2.663 2.131
C 0.102 -0.248 3.191
C 1.864 0.786 1.003
C 1.488 3.577 0.815
O 0.098 4.507 -0.798
O 2.598 4.986 2.580
C 2.081 7.670 2.330
C 1.069 -0.871 -1.206
H -0.297 -3.139 -5.772
H -3.582 -2.661 -5.324
H -2.583 -5.683 -5.973
H -3.650 -5.352 -1.523
H -0.448 -5.890 -1.808
H -2.887 -0.694 -0.796
H 0.243 -4.281 2.609
H -2.989 -3.113 3.105
H 1.066 -0.416 5.033
H -1.398 1.233 3.657
H 3.814 0.608 1.590
H 3.161 8.395 3.834
H 2.793 8.138 0.561
H 0.139 7.951 2.531
H 2.580 -2.351 -1.372
H 1.105 0.242 -2.900

Relaxed:
27
positions
C -2.086 -3.960 -4.952
C -1.864 -4.505 -2.134
C -1.329 -2.160 -0.568
C -1.079 -2.652 2.263
C 0.036 -0.195 3.288
C 1.826 0.752 1.150
C 1.386 3.528 0.725
O 0.109 4.442 -0.924
O 2.539 4.918 2.515
C 2.095 7.579 2.326
C 1.180 -0.854 -1.184
H -0.320 -3.214 -5.706
H -3.560 -2.566 -5.314
H -2.550 -5.663 -6.008
H -3.608 -5.382 -1.463
H -0.352 -5.877 -1.807
H -2.856 -0.791 -0.860
H 0.240 -4.215 2.563
H -2.864 -3.153 3.161
H 1.023 -0.414 5.076
H -1.480 1.174 3.584
H 3.788 0.514 1.718
H 3.143 8.424 3.870
H 2.765 8.287 0.519
H 0.090 7.985 2.501
H 2.635 -2.296 -1.450
H 1.092 0.293 -2.889

## C=CCCSC(=O)CO

0.0553 hartree higher:
19
positions
C 3.447 4.657 -4.247
C 3.094 2.388 -3.032
C 0.497 1.844 -1.727
C 1.106 1.552 1.048
S -1.733 0.698 2.849
C -1.915 -2.498 2.137
O -0.147 -3.586 0.943
C -3.792 -4.028 3.344
O -3.761 -6.558 2.628
H 2.104 5.996 -4.429
H 5.377 5.067 -5.153
H 4.566 1.019 -2.858
H 0.004 0.053 -2.488
H -0.732 3.370 -2.102
H 2.336 0.048 1.539
H 1.596 3.385 2.021
H -3.982 -3.720 5.327
H -5.699 -3.170 2.575
H -2.466 -6.740 1.714

Relaxed:
19
positions
C 3.590 4.615 -4.229
C 3.119 2.461 -3.014
C 0.663 1.856 -1.744
C 1.029 1.599 1.104
S -1.834 0.734 2.752
C -1.814 -2.535 2.149
O -0.189 -3.608 0.948
C -4.017 -3.982 3.274
O -3.856 -6.552 2.678
H 2.160 6.068 -4.394
H 5.399 4.972 -5.102
H 4.586 1.035 -2.882
H -0.085 0.077 -2.467
H -0.719 3.332 -2.138
H 2.437 0.167 1.544
H 1.621 3.386 1.937
H -3.999 -3.699 5.319
H -5.772 -3.173 2.541
H -2.317 -6.753 1.720

## CO/C(=C/O)C1CC1

Relaxed:
18
positions
C 1.874 2.602 3.904
O 1.724 2.064 1.298
C 0.579 -0.175 0.671
C -0.392 -1.810 2.343
O -1.469 -4.073 1.690
C 0.581 -0.628 -2.089
C -1.881 -1.200 -3.435
C -0.618 1.312 -3.775
H 2.827 4.410 4.064
H -0.008 2.740 4.743
H 2.955 1.156 4.904
H -0.413 -1.511 4.354
H -1.427 -4.206 -0.122
H 2.249 -1.544 -2.840
H -1.834 -2.518 -4.993
H -3.581 -1.240 -2.305
H -1.459 2.925 -2.854
H 0.288 1.699 -5.559

0.0087 hartree higher:
18
positions
C 1.880 2.637 3.862
O 1.786 2.073 1.295
C 0.535 -0.202 0.666
C -0.405 -1.804 2.433
O -1.443 -4.102 1.676
C 0.609 -0.637 -2.092
C -1.882 -1.169 -3.375
C -0.582 1.263 -3.697
H 2.823 4.456 4.045
H 0.015 2.709 4.739
H 2.890 1.145 4.935
H -0.437 -1.533 4.388
H -1.410 -4.246 -0.126
H 2.305 -1.498 -2.823
H -1.841 -2.408 -4.962
H -3.584 -1.270 -2.321
H -1.419 2.958 -2.919
H 0.333 1.724 -5.513